**Vibrations, computed (gas phase, harmonic)**

CS[C@@](C)(O[C@H]1COCN[C@H](C#N)C1)C(C)C, C12H22N2O2S

Vibrational wavenumbers, cm⁻¹: 19, 34, 54, 78, 105, 116, 127, 152, 183, 192, 198, 217, 226, 234, 260, 268, 281, 306, 320, 329, 346, 370, 377, 422, 449, 476, 491, 520, 546, 590, 634, 671, 716, 743, 763, 779, 827, 857, 883, 927, 937, 940, 961, 965, 974, 978, 989, 1030, 1047, 1062, 1098, 1112, 1126, 1145, 1152, 1165, 1171, 1200, 1202, 1250, 1267, 1284, 1303, 1336, 1345, 1349, 1354, 1373, 1379, 1393, 1398, 1401, 1409, 1421, 1422, 1428, 1476, 1478, 1488, 1491, 1494, 1498, 1500, 1510, 1513, 1515, 1524, 1525, 2292, 3023, 3036, 3038, 3040, 3045, 3049, 3052, 3054, 3065, 3072, 3104, 3104, 3111, 3124, 3127, 3129, 3134, 3134, 3139, 3143, 3146, 3538
Zero-point energy: 886 kJ/mol
Entropy at 298.15 K (vibrations below 60 cm^-1 counted as 60): 580.9 J/(mol K)
Rotational constants (GHz): 0.749, 0.247, 0.240

CC(=O)CCC(=O)[C@@H](O)c1cccs1, C10H12O3S

Vibrational wavenumbers, cm⁻¹: 27, 30, 44, 64, 95, 102, 112, 184, 198, 236, 254, 302, 376, 418, 452, 461, 494, 542, 575, 585, 617, 649, 676, 709, 737, 756, 771, 791, 847, 874, 895, 917, 947, 996, 1031, 1061, 1078, 1097, 1117, 1167, 1188, 1205, 1223, 1246, 1255, 1294, 1329, 1381, 1389, 1394, 1411, 1433, 1448, 1473, 1477, 1482, 1486, 1575, 1760, 1769, 3038, 3045, 3050, 3066, 3089, 3120, 3131, 3170, 3210, 3224, 3252, 3724
Zero-point energy: 536 kJ/mol
Entropy at 298.15 K (vibrations below 60 cm^-1 counted as 60): 506.3 J/(mol K)
Rotational constants (GHz): 1.548, 0.321, 0.307

COc1ccc(C(=O)CC=O)cc1, C10H10O3

Vibrational wavenumbers, cm⁻¹: 42, 55, 75, 80, 130, 169, 206, 249, 278, 311, 333, 423, 462, 466, 497, 519, 591, 639, 676, 698, 758, 820, 829, 861, 885, 961, 969, 1001, 1027, 1062, 1074, 1088, 1132, 1182, 1182, 1204, 1214, 1265, 1296, 1318, 1339, 1358, 1414, 1454, 1474, 1481, 1508, 1517, 1554, 1622, 1655, 1723, 1778, 2953, 3029, 3076, 3100, 3150, 3165, 3199, 3202, 3215, 3227
Zero-point energy: 474 kJ/mol
Entropy at 298.15 K (vibrations below 60 cm^-1 counted as 60): 461.7 J/(mol K)
Rotational constants (GHz): 1.576, 0.436, 0.354